Computed proton affinities of Cc1ccc(CN=C=O)cc1 (isolated molecules, 298.15 K, machine-learned potential, ±0.5 kcal/mol):

ion formed: atom, proton affinity (kcal/mol)
Cc1ccc(C[NH+]=C=O)cc1: N, 194.4
Cc1ccc(CN=C=[OH+])cc1: O, 178.9